Reaction thermochemistry (computed, gas phase, 298.15 K, ±0.03 eV):

reaction	heat of reaction (eV)
CCCOC(=O)C(O)C1CC1 + C (methane) = CC (ethane) + CCOC(=O)C(O)C1CC1	0.124
CCCOC(=O)C(O)CC + ClCl (chlorine) = CCCOC(=O)C(O)(Cl)CC + Cl (hydrogen chloride)	-1.416
CCCOC(=O)C(O)N(C)C = CCCOC(=O)C(=O)N(C)C + [H][H] (hydrogen)	0.323
CCCOC(=O)C(O)NC(C)=O + C (methane) = CC (ethane) + CCCOC(=O)C(O)NC=O	0.453
CCCOC(=O)C(O)OC + C (methane) = CCCOC(C)=O + COCO	0.153
CCCOC(=O)C(O)S = CCCOC(=O)C(=O)S + [H][H] (hydrogen)	0.666